Computed effects of one substituent (isolated molecules, 298.15 K, machine-learned potential, ±0.6 kcal/mol)

Bond dissociation enthalpy:

| substituent | molecule | product | bond dissociation enthalpy (kcal/mol) |
| --- | --- | --- | --- |
| carbamoyl | NC(=O)CCCCCC1CC1 | NC(=O)C[CH]CCCC1CC1 + [H] | 98.7 |
| aminomethyl | NCCCCCCC1CC1 | NCC[CH]CCCC1CC1 + [H] | 98.7 |
| cyclopropyl | C(CCC1CC1)CCC1CC1 | [CH](CCCC1CC1)CC1CC1 + [H] | 98.9 |
| benzyl | c1ccc(CCCCCCC2CC2)cc1 | [CH](CCCC1CC1)CCc1ccccc1 + [H] | 99.0 |
| nitro | O=[N+]([O-])CCCCCC1CC1 | O=[N+]([O-])C[CH]CCCC1CC1 + [H] | 99.5 |
| carboxy | O=C(O)CCCCCC1CC1 | O=C(O)C[CH]CCCC1CC1 + [H] | 99.5 |
| formyl | O=CCCCCCC1CC1 | O=CC[CH]CCCC1CC1 + [H] | 99.6 |
| cyano | N#CCCCCCC1CC1 | N#CC[CH]CCCC1CC1 + [H] | 100.3 |

Loss of water:

| substituent | molecule | product | reaction enthalpy (kcal/mol) |
| --- | --- | --- | --- |
| 2-thienyl | OC(O)(Cc1cccs1)c1ccncc1 | OC(=Cc1cccs1)c1ccncc1 + O | 10.9 |
| phenyl | OC(O)(Cc1ccccc1)c1ccncc1 | OC(=Cc1ccccc1)c1ccncc1 + O | 12.2 |
| chloro | OC(O)(CCl)c1ccncc1 | OC(=CCl)c1ccncc1 + O | 13.2 |
| carboxymethyl | O=C(O)CCC(O)(O)c1ccncc1 | O=C(O)CC=C(O)c1ccncc1 + O | 14.1 |
| benzyl | OC(O)(CCc1ccccc1)c1ccncc1 | OC(=CCc1ccccc1)c1ccncc1 + O | 14.3 |
| H | CC(O)(O)c1ccncc1 | C=C(O)c1ccncc1 + O | 15.4 |

Proton affinity:

| substituent | molecule | product | proton affinity (kcal/mol) |
| --- | --- | --- | --- |
| fluoro | CC(CF)OC(=O)Cc1cccs1 | CC(CF)[OH+]C(=O)Cc1cccs1 | 188.5 |
| H | CC(C)OC(=O)Cc1cccs1 | CC(C)[OH+]C(=O)Cc1cccs1 | 190.6 |
| silyl | CC(C[SiH3])OC(=O)Cc1cccs1 | CC(C[SiH3])[OH+]C(=O)Cc1cccs1 | 190.7 |
| ethynyl | C#CCC(C)OC(=O)Cc1cccs1 | C#CCC(C)[OH+]C(=O)Cc1cccs1 | 192.4 |
| hydroxymethyl | CC(CCO)OC(=O)Cc1cccs1 | CC(CCO)[OH+]C(=O)Cc1cccs1 | 195.5 |
| 2-hydroxyethyl | CC(CCCO)OC(=O)Cc1cccs1 | CC(CCCO)[OH+]C(=O)Cc1cccs1 | 204.2 |